Reaction enthalpies from bond strengths, computed (isolated molecules, 298.15 K, bond dissociation enthalpies in kJ/mol, from a machine-learned potential, ±2 kJ/mol)

COCCC(=O)OP(=O)(O)O + hydrogen chloride (Cl) -> O=C(CCCl)OP(=O)(O)O + methanol (CO)
Broken: C-O in COCCC(=O)OP(=O)(O)O 360, Cl-H in hydrogen chloride (Cl) 431
Formed: C-Cl in O=C(CCCl)OP(=O)(O)O 350, O-H in methanol (CO) 438
ΔH = 791 - 788 = 3 kJ/mol

[N-]=[N+]=NC=CN + chlorine (ClCl) -> [N-]=[N+]=NC=CCl + NCl
Broken: C-N in [N-]=[N+]=NC=CN 438, Cl-Cl in chlorine (ClCl) 242
Formed: C-Cl in [N-]=[N+]=NC=CCl 397, N-Cl in NCl 256
ΔH = 680 - 653 = 27 kJ/mol